# Conformers of CS(=O)(=O)[C@]1(CCC(F)(F)F)CS[C@@]2(/C=N\O)CCC[C@H]12 (calculated, isolated molecules, atoms numbered as in the SMILES, hydrogens last, ±0.4 kJ/mol)

conformer	shape	relative energy (kJ/mol)
1	C1-S2-C5-C6 60°; S2-C5-C6-C7 70°; C5-C6-C7-C8 175°; C6-C7-C8-F9 -59°; S13-C14-C15-N16 70°	0.0
2	C1-S2-C5-C6 -49°; S2-C5-C6-C7 -53°; C5-C6-C7-C8 -178°; C6-C7-C8-F9 59°; S13-C14-C15-N16 70°	5.8
3	C1-S2-C5-C6 67°; S2-C5-C6-C7 -173°; C5-C6-C7-C8 176°; C6-C7-C8-F9 179°; S13-C14-C15-N16 69°	6.0
4	C1-S2-C5-C6 -52°; S2-C5-C6-C7 -163°; C5-C6-C7-C8 -177°; C6-C7-C8-F9 -60°; S13-C14-C15-N16 70°	6.4